# Calculated geometry (isolated molecules, Å, at the energy minimum)

23
C10H11NO
H -3.9047 -1.3226 1.3476
O -0.7186 -1.8845 1.6572
H -2.6603 0.2025 0.3449
H 3.6936 0.6610 -1.4720
H 0.8239 -0.9621 0.4318
C -0.0042 2.1808 -1.6550
C 0.6099 -0.0828 -0.1504
H -0.2460 3.0583 -2.2376
C -3.0668 -1.5929 1.9874
H 2.0835 2.2224 -2.1585
C -1.0026 1.5283 -0.9531
C 1.6198 0.5800 -0.8579
H 4.5437 -1.1496 -0.1392
C 3.4975 -0.8876 -0.0893
C -1.7271 -1.2718 1.3670
H -3.1001 -2.6553 2.2055
C 1.3039 1.7107 -1.6104
N -1.7612 -0.2222 0.4869
C -0.6957 0.3918 -0.1961
H -3.1563 -1.0479 2.9265
C 3.0135 0.1148 -0.8282
H -2.0214 1.8939 -0.9869
H 2.8757 -1.4652 0.5799
SMILES: C=Cc1cccc(NC(C)=O)c1

27
C14H12O
H -0.0680 0.9136 4.2210
H 2.4114 -2.7463 2.6994
C 1.8859 -1.9429 2.2029
H 1.1863 -1.0621 4.0326
C 1.2148 -0.8298 0.1926
H -2.6598 1.0433 -4.0626
H 1.5317 0.8737 -3.1288
H -1.4889 2.6727 3.4037
H -1.2598 -1.3621 -0.7957
O 1.3101 -0.7690 -1.1786
C -0.5388 1.0541 -3.7254
C 0.5376 0.1289 0.9296
H 0.0352 0.9356 0.4156
C -1.0017 2.0047 2.7097
C 1.1978 -0.9954 2.9531
C 0.5082 0.5835 -2.9401
C 0.5140 0.0477 2.3255
C 1.8954 -1.8705 0.8177
H -0.3288 1.7279 -4.5439
H -1.1923 2.1652 1.6576
C -0.2061 1.0262 3.1516
C -1.8474 0.6701 -3.4563
C 0.2355 -0.2791 -1.8879
C -2.1052 -0.1999 -2.4011
H 2.4189 -2.5960 0.2127
C -1.0671 -0.6840 -1.6147
H -3.1189 -0.5100 -2.1900
SMILES: C=Cc1cccc(Oc2ccccc2)c1

27
C13H12O2
C -2.6008 0.1037 0.1676
H 4.6893 -0.4839 0.5376
H -1.0958 -4.2631 0.7959
O -1.9153 -2.3800 1.0974
H 2.3685 3.5522 -1.4776
C -1.5766 -3.6834 1.5795
C -2.9053 1.3819 -0.2821
C 0.4657 2.8304 -1.0408
H 3.2235 -1.4100 0.1835
H 0.0657 3.7959 -1.3271
C -1.8896 2.2467 -0.6670
C 3.9244 -0.6758 -0.2130
H -3.3808 -0.5785 0.4682
C -0.8638 -1.6421 0.7088
H -2.5161 -4.1374 1.8721
H -0.9036 -3.6080 2.4294
O 0.2751 -2.0412 0.7561
C 1.8048 2.6954 -1.1311
C -0.5432 1.8599 -0.6162
H -3.9356 1.7038 -0.3328
C -1.2655 -0.2938 0.2274
H 4.4086 -1.0992 -1.0913
H -2.1363 3.2420 -1.0136
H 0.7687 0.2246 -0.0946
C 3.2173 0.5519 -0.5561
C -0.2487 0.5714 -0.1596
C 2.5652 1.5362 -0.8204
SMILES: CC#C/C=C\c1cccc(C(=O)OC)c1